**Isomers, computed (gas phase, 298.15 K)**

C7H10F2O (±0.02 eV)

isomer: relative enthalpy (eV)
OC[C@@H]1C[C@H]1/C=C/C(F)F: 0.000
C=CCO[C@@H](C=C)C(F)F: 0.181
C=CCOC/C=C/C(F)F: 0.208
CO/C(=C/C(F)F)C1CC1: 0.210
FC(F)[C@@H]1CC[C@H]1[C@@H]1CO1: 0.243

C9H13F4NO4 (±0.012 eV)

C[C@@H]1C[C@H](O)[C@@H](C(N)=O)C[C@@](F)(OC(F)(F)F)O1: 0.000
C[C@@H]1C[C@H](O)[C@@H](C(N)=O)C[C@](F)(OC(F)(F)F)O1: 0.026
C[C@@H]1C[C@@H](O)[C@H](C(N)=O)C[C@](F)(OC(F)(F)F)O1: 0.058
C[C@@H]1C[C@@H](O)[C@H](C(N)=O)C[C@@](F)(OC(F)(F)F)O1: 0.059

C11H21NS2 (±0.01 eV)

CS[C@@H]1CCN[C@H]2[C@@H]1CCSC[C@@H]2C: 0.000
CS[C@@H]1CCN[C@H]2[C@@H]1CCSC[C@H]2C: 0.011
CS[C@@H]1CCN[C@@H]2[C@@H]1CCSC[C@H]2C: 0.146
CS[C@@H]1CCN[C@@H]2[C@H]1CCSC[C@@H]2C: 0.188

C5H10FNS (±0.008 eV)

F[C@@H]1CCC[C@@H](S)N1: 0.000
F[C@@H]1CCC[C@H](S)N1: 0.043

C5H10FNO (±0.016 eV)

CN1CCO[C@@H](F)C1: 0.000
C[C@@H]1CN(F)CCO1: 1.596

C6H8F2N2O (±0.009 eV)

CC(=O)N/N=C/C=C/C(F)F: 0.000
CC(=O)N/N=C/C=C\C(F)F: 0.121
CC(=O)N/N=C\C=C\C(F)F: 0.140
CC(=O)N/N=C\C=C/C(F)F: 0.241

C9H11BrF3N2OP (±0.012 eV)

N[C@@H](C[P@](CO)c1ccncc1Br)C(F)(F)F: 0.000
N[C@@H](C[P@@](CO)c1ccncc1Br)C(F)(F)F: 0.060

C15H19NO2S2 (±0.013 eV)

O=C(Nc1ccccc1)[C@@]12CCO[C@@H]1CCCSCS2: 0.000
O=C(Nc1ccccc1)[C@@]12CCO[C@H]1CCCSCS2: 0.062